Computed bond dissociation enthalpy by substituent (gas phase, 298.15 K, machine-learned potential, ±0.5 kcal/mol)

| substituent | molecule | product | bond dissociation enthalpy (kcal/mol) |
| --- | --- | --- | --- |
| isopropenyl | C=C(C)CC(N)(C#N)CCO | [CH2]C(=C)C + N#C[C](N)CCO | 59.4 |
| 4-pyridyl | N#CC(N)(CCO)Cc1ccncc1 | N#C[C](N)CCO + [CH2]c1ccncc1 | 62.7 |
| tert-butyl | CC(C)(C)CC(N)(C#N)CCO | [CH2]C(C)(C)C + N#C[C](N)CCO | 70.6 |
| cyclopropyl | N#CC(N)(CCO)CC1CC1 | N#C[C](N)CCO + [CH2]C1CC1 | 71.4 |
| 2-oxopropyl | CC(=O)CCC(N)(C#N)CCO | [CH2]CC(C)=O + N#C[C](N)CCO | 73.5 |
| H | CC(N)(C#N)CCO | [CH3] + N#C[C](N)CCO | 74.4 |

| substituent | molecule | product | bond dissociation enthalpy (kcal/mol) |
| --- | --- | --- | --- |
| carbamoyl | NCc1cc(C(N)=O)ccn1 | NCc1cc(C(N)=O)[c]cn1 + [H] | 112.3 |
| dimethylamino | CN(C)c1ccnc(CN)c1 | CN(C)c1[c]cnc(CN)c1 + [H] | 112.5 |
| tert-butyl | CC(C)(C)c1ccnc(CN)c1 | CC(C)(C)c1[c]cnc(CN)c1 + [H] | 112.5 |
| isopropyl | CC(C)c1ccnc(CN)c1 | CC(C)c1[c]cnc(CN)c1 + [H] | 113.0 |
| acetyl | CC(=O)c1ccnc(CN)c1 | CC(=O)c1[c]cnc(CN)c1 + [H] | 113.1 |
| cyclopropyl | NCc1cc(C2CC2)ccn1 | NCc1cc(C2CC2)[c]cn1 + [H] | 113.1 |
| vinyl | C=Cc1ccnc(CN)c1 | C=Cc1[c]cnc(CN)c1 + [H] | 113.2 |
| methylthio | CSc1ccnc(CN)c1 | CSc1[c]cnc(CN)c1 + [H] | 113.2 |
| H | NCc1ccccn1 (2-aminomethylpyridine) | NCc1cc[c]cn1 + [H] | 113.3 |
| aminomethyl | NCc1ccnc(CN)c1 | NCc1[c]cnc(CN)c1 + [H] | 113.4 |
| phenyl | NCc1cc(-c2ccccc2)ccn1 | NCc1cc(-c2ccccc2)[c]cn1 + [H] | 113.5 |
| ethyl | CCc1ccnc(CN)c1 | CCc1[c]cnc(CN)c1 + [H] | 113.5 |
| hydroxymethyl | NCc1cc(CO)ccn1 | NCc1cc(CO)[c]cn1 + [H] | 113.5 |
| benzyl | NCc1cc(Cc2ccccc2)ccn1 | NCc1cc(Cc2ccccc2)[c]cn1 + [H] | 113.6 |
| methyl | Cc1ccnc(CN)c1 | Cc1[c]cnc(CN)c1 + [H] | 113.6 |
| methoxy | COc1ccnc(CN)c1 | COc1[c]cnc(CN)c1 + [H] | 113.6 |
| acetamido | CC(=O)Nc1ccnc(CN)c1 | CC(=O)Nc1[c]cnc(CN)c1 + [H] | 114.0 |
| acetoxy | CC(=O)Oc1ccnc(CN)c1 | CC(=O)Oc1[c]cnc(CN)c1 + [H] | 114.2 |
| mercapto | NCc1cc(S)ccn1 | NCc1cc(S)[c]cn1 + [H] | 114.2 |
| amino | NCc1cc(N)ccn1 | NCc1cc(N)[c]cn1 + [H] | 114.2 |
| formyl | NCc1cc(C=O)ccn1 | NCc1cc(C=O)[c]cn1 + [H] | 114.5 |
| methoxycarbonyl | COC(=O)c1ccnc(CN)c1 | COC(=O)c1[c]cnc(CN)c1 + [H] | 114.7 |
| ethynyl | C#Cc1ccnc(CN)c1 | C#Cc1[c]cnc(CN)c1 + [H] | 114.8 |
| bromo | NCc1cc(Br)ccn1 | NCc1cc(Br)[c]cn1 + [H] | 114.9 |
| carboxy | NCc1cc(C(=O)O)ccn1 | NCc1cc(C(=O)O)[c]cn1 + [H] | 114.9 |
| hydroxy | NCc1cc(O)ccn1 | NCc1cc(O)[c]cn1 + [H] | 115.0 |
| trifluoromethyl | NCc1cc(C(F)(F)F)ccn1 | NCc1cc(C(F)(F)F)[c]cn1 + [H] | 115.1 |
| chloro | NCc1cc(Cl)ccn1 | NCc1cc(Cl)[c]cn1 + [H] | 115.3 |
| cyano | N#Cc1ccnc(CN)c1 | N#Cc1[c]cnc(CN)c1 + [H] | 115.3 |
| methylsulfonyl | CS(=O)(=O)c1ccnc(CN)c1 | CS(=O)(=O)c1[c]cnc(CN)c1 + [H] | 115.5 |
| fluoro | NCc1cc(F)ccn1 | NCc1cc(F)[c]cn1 + [H] | 116.0 |
| nitro | NCc1cc([N+](=O)[O-])ccn1 | NCc1cc([N+](=O)[O-])[c]cn1 + [H] | 116.5 |

| substituent | molecule | product | bond dissociation enthalpy (kcal/mol) |
| --- | --- | --- | --- |
| 4-methylphenyl | COCCN(C=O)Cc1ccc(C)cc1 | COCCN([C]=O)Cc1ccc(C)cc1 + [H] | 94.4 |
| 4-fluorophenyl | COCCN(C=O)Cc1ccc(F)cc1 | COCCN([C]=O)Cc1ccc(F)cc1 + [H] | 94.4 |
| aminomethyl | COCCN(C=O)CCN | COCCN([C]=O)CCN + [H] | 94.5 |
| 4-nitrophenyl | COCCN(C=O)Cc1ccc([N+](=O)[O-])cc1 | COCCN([C]=O)Cc1ccc([N+](=O)[O-])cc1 + [H] | 94.5 |
| ethyl | CCCN(C=O)CCOC | CCCN([C]=O)CCOC + [H] | 94.6 |
| H | COCCN(C)C=O | COCCN(C)[C]=O + [H] | 94.6 |
| chloromethyl | COCCN(C=O)CCCl | COCCN([C]=O)CCCl + [H] | 94.6 |
| hydroxy | COCCN(C=O)CO | COCCN([C]=O)CO + [H] | 95.3 |
| acetamido | COCCN(C=O)CNC(C)=O | COCCN([C]=O)CNC(C)=O + [H] | 96.1 |